Geometry (computed, gas phase, Å, at the energy minimum)

18
C6H8O4
H 0.26 0.92 1.15
C -1.02 1.32 -1.02
O 0.18 -0.84 3.28
H 1.96 -0.45 2.46
C 0.15 -0.71 -0.17
O -2.35 1.24 -0.84
C 0.74 0.18 -2.37
H -2.65 2.12 -0.59
O -0.40 2.35 -0.89
H -1.17 -0.64 -1.86
H 0.36 -1.76 -0.32
C 0.45 -0.14 0.99
H 1.22 -1.93 1.85
C 1.02 -0.90 2.14
O 0.92 -0.56 -3.30
H -0.67 -1.20 3.03
C -0.42 -0.01 -1.39
H 1.41 1.02 -2.14
SMILES: O=C[C@@H](/C=C/CO)C(=O)O